## Calculated conformers (gas phase, atoms numbered as in the SMILES, hydrogens last, machine-learned potential, ±0.4 kJ/mol)

### C=CC/N=C/c1ccc(OC)cc1

conformer: shape, relative energy (kJ/mol)
1: C1-C2-C3-N4 -5°; C2-C3-N4-C5 117°; N4-C5-C6-C7 179°; C8-C9-O10-C11 0°, 0.0
2: C1-C2-C3-N4 -129°; C2-C3-N4-C5 121°; N4-C5-C6-C7 0°; C8-C9-O10-C11 179°, 0.5
3: C1-C2-C3-N4 -6°; C2-C3-N4-C5 116°; N4-C5-C6-C7 -1°; C8-C9-O10-C11 0°, 0.6
4: C1-C2-C3-N4 120°; C2-C3-N4-C5 113°; N4-C5-C6-C7 179°; C8-C9-O10-C11 -1°, 2.8

### C=CC/N=C\c1ccc(OC)cc1

1: C1-C2-C3-N4 -9°; C2-C3-N4-C5 104°; N4-C5-C6-C7 -39°; C8-C9-O10-C11 0°, 0.0
2: C1-C2-C3-N4 -8°; C2-C3-N4-C5 104°; N4-C5-C6-C7 144°; C8-C9-O10-C11 -1°, 0.2
3: C1-C2-C3-N4 -136°; C2-C3-N4-C5 110°; N4-C5-C6-C7 140°; C8-C9-O10-C11 179°, 2.2
4: C1-C2-C3-N4 -137°; C2-C3-N4-C5 111°; N4-C5-C6-C7 -44°; C8-C9-O10-C11 -180°, 2.3

### C=CC/N=C/c1cccs1

1: C1-C2-C3-N4 5°; C2-C3-N4-C5 -118°; N4-C5-C6-C7 -179°, 0.0
2: C1-C2-C3-N4 128°; C2-C3-N4-C5 -121°; N4-C5-C6-C7 -180°, 0.5
3: C1-C2-C3-N4 -5°; C2-C3-N4-C5 117°; N4-C5-C6-C7 0°, 6.3
4: C1-C2-C3-N4 0°; C2-C3-N4-C5 -179°; N4-C5-C6-C7 180°, 7.3

### C=NCC(=O)O

1: C1-N2-C3-C4 143°; N2-C3-C4-O5 -167°; C3-C4-O6-H11 -3°; hydrogen bond O6-H···N2 1.97 Å, 0.0
2: C1-N2-C3-C4 109°; N2-C3-C4-O5 -26°; C3-C4-O6-H11 177°, 5.8
3: C1-N2-C3-C4 -119°; N2-C3-C4-O5 -133°; C3-C4-O6-H11 179°, 7.2
4: C1-N2-C3-C4 -180°; N2-C3-C4-O5 2°; C3-C4-O6-H11 -179°, 15.7

### C=NCC(F)F

1: C1-N2-C3-C4 122°; N2-C3-C4-F5 -70°, 0.0
2: C1-N2-C3-C4 117°; N2-C3-C4-F5 59°, 9.0
3: C1-N2-C3-C4 179°; N2-C3-C4-F5 59°, 16.6

### C=NCCC

1: C1-N2-C3-C4 -122°; N2-C3-C4-C5 65°, 0.0
2: C1-N2-C3-C4 180°; N2-C3-C4-C5 180°, 9.3